# Electron affinities of radicals, computed (isolated molecules, 298.15 K, from a machine-learned potential, ±2 kJ/mol)

radical,anion,electron affinity (kJ/mol)
CC(=O)CC(=O)[C]1CC1,CC(=O)CC(=O)[C-]1CC1,202
[CH2]C(=O)CC(=O)C1CC1,[CH2-]C(=O)CC(=O)C1CC1,215
[CH2]C(=O)CC(=O)Br,[CH2-]C(=O)CC(=O)Br,239
CC(=O)[CH]C(=O)C1CC1,CC(=O)[CH-]C(=O)C1CC1,272
[CH2]C(=O)CC(=O)CC(=O)c1ccc(Cl)cc1,[CH2-]C(=O)CC(=O)CC(=O)c1ccc(Cl)cc1,272
CC(=O)[CH]C(=O)CC(=O)c1ccc(Cl)cc1,CC(=O)[CH-]C(=O)CC(=O)c1ccc(Cl)cc1,319
CC(=O)CC(=O)[CH]C(=O)c1ccc(Cl)cc1,CC(=O)CC(=O)[CH-]C(=O)c1ccc(Cl)cc1,323
CC(=O)[CH]C(=O)Br,CC(=O)[CH-]C(=O)Br,350
CC(=O)[CH]C(=O)CC(=O)B(O)O,CC(=O)[CH-]C(=O)CC(=O)B(O)O,357
CC(=O)CC(=O)[CH]C(=O)B(O)O,CC(=O)CC(=O)[CH-]C(=O)B(O)O,366